Distorted molecules, calculated positions (Å) and forces (eV/Å, ±0.009). Atoms in the order of the SMILES, hydrogens last

O=CC1CC1

Energy above the relaxed shape: 0.220 eV

atom  x (Å)   y (Å)   z (Å)   Fx (eV/Å)  Fy (eV/Å)  Fz (eV/Å)
O1    -0.822  1.709   -0.896  -0.346     -0.366     1.427
C2    -0.855  1.254   0.254   -0.004     1.489      -2.339
C3    -0.187  0.044   0.602   1.034      -1.200     -0.857
C4    1.095   -0.254  -0.214  -0.208     -2.665     2.840
C5    -0.137  -1.072  -0.433  0.143      1.622      -0.990
H6    -1.345  1.805   1.048   -0.361     0.260      0.323
H7    -0.232  -0.268  1.606   0.113      -0.211     1.022
H8    1.891   -0.775  0.377   -0.748     0.743      -0.671
H9    1.404   0.461   -0.887  0.332      1.317      -1.355
H10   -0.672  -0.858  -1.356  -0.001     -0.125     0.291
H11   -0.180  -2.058  -0.066  0.047      -0.864     0.309

CC(C)[C@H](O)/C=C\C(=O)[N+](=O)[O-]

Energy above the relaxed shape: 0.189 eV

atom  x (Å)   y (Å)   z (Å)   Fx (eV/Å)  Fy (eV/Å)  Fz (eV/Å)
C1    0.977   0.112   -2.055  -1.040     0.575      -0.538
C2    0.835   -0.578  -0.753  -0.624     -1.944     0.836
C3    1.439   -2.011  -0.795  -1.143     0.256      -0.605
C4    -0.639  -0.700  -0.305  0.079      -0.791     0.842
O5    -1.434  -1.433  -1.232  -0.263     0.705      -0.139
C6    -1.274  0.629   -0.164  -0.690     0.462      -0.943
C7    -1.199  1.493   0.857   0.146      0.149      0.436
C8    -0.448  1.197   2.082   0.141      -0.955     -0.470
O9    0.259   0.266   2.352   -0.317     0.523      -0.291
N10   -0.663  2.211   3.198   -0.812     1.055      0.371
O11   -0.026  2.063   4.208   0.480      -0.245     0.366
O12   -1.503  3.098   3.018   0.263      -0.357     -0.231
H13   0.426   -0.417  -2.831  -0.060     -0.041     -0.049
H14   1.988   0.167   -2.358  1.136      0.098      -0.297
H15   0.577   1.125   -2.001  0.079      0.058      -0.101
H16   1.323   -0.049  0.048   0.350      0.311      0.241
H17   2.479   -1.895  -1.005  0.836      -0.235     0.020
H18   1.012   -2.636  -1.631  0.277      0.676      0.793
H19   1.277   -2.524  0.157   0.188      0.028      -0.156
H20   -0.683  -1.208  0.693   0.270      0.335      -0.724
H21   -1.165  -2.345  -1.238  0.243      -0.332     0.112
H22   -1.877  0.934   -1.042  0.340      -0.191     0.603
H23   -1.737  2.431   0.842   0.121      -0.139     -0.079

C=CC/C=C/C=C/C=C\C

Energy above the relaxed shape: 1.594 eV

atom  x (Å)   y (Å)   z (Å)   Fx (eV/Å)  Fy (eV/Å)  Fz (eV/Å)
C1    -0.825  4.786   2.135   -3.253     0.207      -4.280
C2    -1.141  3.582   1.637   -1.552     1.101      -2.184
C3    -0.563  2.317   2.132   -2.635     -1.796     0.945
C4    0.221   1.594   1.118   0.693      -0.710     -0.555
C5    -0.114  0.373   0.618   3.587      3.283      -0.659
C6    0.691   -0.314  -0.341  1.050      1.468      0.185
C7    0.411   -1.510  -0.806  1.929      -2.156     -2.617
C8    1.307   -2.239  -1.825  -4.367     -0.705     2.378
C9    0.970   -3.454  -2.325  4.897      2.569      -2.771
C10   -0.141  -4.304  -2.126  -0.314     -3.613     0.490
H11   -0.208  4.912   2.898   2.650      0.439      3.290
H12   -1.231  5.703   1.636   0.368      -0.952     0.692
H13   -1.878  3.546   0.688   1.801      -0.087     2.284
H14   -0.024  2.510   3.043   0.562      0.124      0.305
H15   -1.428  1.603   2.466   1.278      1.195      -0.551
H16   1.141   2.120   0.811   -0.407     -0.503     -0.147
H17   -0.939  -0.078  0.931   -3.580     -1.848     1.417
H18   1.602   0.212   -0.665  -0.342     -0.337     0.071
H19   -0.469  -2.030  -0.543  -0.892     -0.344     0.515
H20   2.107   -1.699  -2.166  2.045      0.927      -0.747
H21   1.790   -3.750  -3.124  -1.898     0.039      1.492
H22   0.350   -5.279  -1.660  -1.400     1.357      -1.217
H23   -0.693  -4.531  -3.095  0.629      0.100      1.432
H24   -0.772  -3.944  -1.345  -0.848     0.244      0.231

CC(=O)NC(=S)Nc1ccc(C#N)cc1

Energy above the relaxed shape: 4.800 eV

atom  x (Å)   y (Å)   z (Å)   Fx (eV/Å)  Fy (eV/Å)  Fz (eV/Å)
C1    3.262   1.217   -3.050  -4.181     5.878      -6.131
C2    2.273   0.918   -2.117  3.166      -1.716     7.220
O3    2.642   0.798   -0.874  -0.835     1.053      -2.057
N4    1.129   0.517   -2.470  -6.510     -0.906     -0.912
C5    -0.209  0.153   -1.672  1.523      -0.129     -7.309
S6    -1.510  -0.317  -2.553  0.099      0.531      0.025
N7    0.217   0.070   -0.536  -5.476     -2.814     9.671
C8    -0.611  -0.380  0.705   -1.178     1.585      -4.226
C9    -1.997  -0.702  0.637   6.087      1.728      -6.649
C10   -2.543  -1.038  1.695   -10.188    -3.655     4.010
C11   -2.052  -0.917  2.935   -3.626     -1.047     3.131
C12   -2.891  -1.137  4.104   1.962      0.017      -2.734
N13   -3.469  -1.544  4.991   -1.617     -0.594     2.322
C14   -0.839  -0.492  3.054   4.250      1.697      3.920
C15   -0.155  -0.184  1.933   4.919      0.832      -0.298
H16   2.943   0.923   -4.086  0.387      -0.025     0.826
H17   3.269   2.416   -3.200  0.120      -2.467     0.573
H18   4.169   0.947   -2.897  5.575      -1.948     1.570
H19   0.882   0.426   -3.406  -0.156     0.163      -1.931
H20   1.103   0.326   -0.362  4.693      1.229      1.135
H21   -2.473  -0.716  -0.274  -0.933     -0.192     -1.773
H22   -3.700  -1.418  1.571   2.884      1.030      0.620
H23   -0.351  -0.317  4.061   -0.719     -0.235     -1.382
H24   0.880   0.164   1.986   -0.246     -0.016     0.384